## Computed bond strengths (gas phase, 298.15 K, some bonds left out, ±0.5 kcal/mol)

### CCc1cnnc([N+](=O)[O-])c1C(OC(F)(F)F)Sc1scnc1Cl

{"bond": "C-S", "radicals_formed": "CCc1cnnc([N+](=O)[O-])c1[CH]OC(F)(F)F + [S]c1scnc1Cl", "bond_dissociation_enthalpy_kcal_per_mol": 50.3}
{"bond": "C-C", "radicals_formed": "methyl radical, [CH3] + [CH2]c1cnnc([N+](=O)[O-])c1C(OC(F)(F)F)Sc1scnc1Cl", "bond_dissociation_enthalpy_kcal_per_mol": 78.9}
{"bond": "C-O", "radicals_formed": "CCc1cnnc([N+](=O)[O-])c1[CH]Sc1scnc1Cl + [O]C(F)(F)F", "bond_dissociation_enthalpy_kcal_per_mol": 81.5}
{"bond": "C-H", "radicals_formed": "C[CH]c1cnnc([N+](=O)[O-])c1C(OC(F)(F)F)Sc1scnc1Cl + hydrogen atom, [H]", "bond_dissociation_enthalpy_kcal_per_mol": 87.3}
{"bond": "C-H", "radicals_formed": "CCc1cnnc([N+](=O)[O-])c1[C](OC(F)(F)F)Sc1scnc1Cl + hydrogen atom, [H]", "bond_dissociation_enthalpy_kcal_per_mol": 90.4}
{"bond": "C-S", "radicals_formed": "CCc1cnnc([N+](=O)[O-])c1C([S])OC(F)(F)F + Clc1[c]scn1", "bond_dissociation_enthalpy_kcal_per_mol": 96.2}
{"bond": "C-C", "radicals_formed": "CCc1[c]c([N+](=O)[O-])nnc1 + FC(F)(F)O[CH]Sc1scnc1Cl", "bond_dissociation_enthalpy_kcal_per_mol": 97.2}
{"bond": "C-Cl", "radicals_formed": "CCc1cnnc([N+](=O)[O-])c1C(OC(F)(F)F)Sc1[c]ncs1 + chlorine atom, [Cl]", "bond_dissociation_enthalpy_kcal_per_mol": 97.8}
{"bond": "C-H", "radicals_formed": "[CH2]Cc1cnnc([N+](=O)[O-])c1C(OC(F)(F)F)Sc1scnc1Cl + hydrogen atom, [H]", "bond_dissociation_enthalpy_kcal_per_mol": 101.4}
{"bond": "C-C", "radicals_formed": "ethyl radical, [CH2]C + O=[N+]([O-])c1nnc[c]c1C(OC(F)(F)F)Sc1scnc1Cl", "bond_dissociation_enthalpy_kcal_per_mol": 104.3}
{"bond": "C-H", "radicals_formed": "CCc1[c]nnc([N+](=O)[O-])c1C(OC(F)(F)F)Sc1scnc1Cl + hydrogen atom, [H]", "bond_dissociation_enthalpy_kcal_per_mol": 109.8}
{"bond": "C-H", "radicals_formed": "CCc1cnnc([N+](=O)[O-])c1C(OC(F)(F)F)Sc1s[c]nc1Cl + hydrogen atom, [H]", "bond_dissociation_enthalpy_kcal_per_mol": 111.6}
{"bond": "C-F", "radicals_formed": "CCc1cnnc([N+](=O)[O-])c1C(O[C](F)F)Sc1scnc1Cl + fluorine atom, [F]", "bond_dissociation_enthalpy_kcal_per_mol": 128.1}

### CCc1cnncc1C

{"bond": "C-C", "radicals_formed": "methyl radical, [CH3] + [CH2]c1cnncc1C", "bond_dissociation_enthalpy_kcal_per_mol": 77.7}
{"bond": "C-H", "radicals_formed": "C[CH]c1cnncc1C + hydrogen atom, [H]", "bond_dissociation_enthalpy_kcal_per_mol": 87.5}
{"bond": "C-H", "radicals_formed": "[CH2]c1cnncc1CC + hydrogen atom, [H]", "bond_dissociation_enthalpy_kcal_per_mol": 90.3}
{"bond": "C-H", "radicals_formed": "[CH2]Cc1cnncc1C + hydrogen atom, [H]", "bond_dissociation_enthalpy_kcal_per_mol": 101.5}
{"bond": "C-C", "radicals_formed": "ethyl radical, [CH2]C + Cc1[c]cnnc1", "bond_dissociation_enthalpy_kcal_per_mol": 101.6}
{"bond": "C-C", "radicals_formed": "CCc1[c]cnnc1 + methyl radical, [CH3]", "bond_dissociation_enthalpy_kcal_per_mol": 102.7}
{"bond": "C-H", "radicals_formed": "CCc1[c]nncc1C + hydrogen atom, [H]", "bond_dissociation_enthalpy_kcal_per_mol": 108.0}
{"bond": "C-H", "radicals_formed": "CCc1cnn[c]c1C + hydrogen atom, [H]", "bond_dissociation_enthalpy_kcal_per_mol": 108.3}

### CCc1cnnnc1N(C(=O)c1ccccc1)C(F)(F)F

{"bond": "C-C", "radicals_formed": "methyl radical, [CH3] + [CH2]c1cnnnc1N(C(=O)c1ccccc1)C(F)(F)F", "bond_dissociation_enthalpy_kcal_per_mol": 78.6}
{"bond": "C-N", "radicals_formed": "CCc1cnnnc1[N]C(F)(F)F + O=[C]c1ccccc1", "bond_dissociation_enthalpy_kcal_per_mol": 79.9}
{"bond": "C-N", "radicals_formed": "CCc1cnnnc1[N]C(=O)c1ccccc1 + F[C](F)F", "bond_dissociation_enthalpy_kcal_per_mol": 85.3}
{"bond": "C-H", "radicals_formed": "C[CH]c1cnnnc1N(C(=O)c1ccccc1)C(F)(F)F + hydrogen atom, [H]", "bond_dissociation_enthalpy_kcal_per_mol": 87.1}
{"bond": "C-N", "radicals_formed": "CCc1[c]nnnc1 + O=C([N]C(F)(F)F)c1ccccc1", "bond_dissociation_enthalpy_kcal_per_mol": 99.1}
{"bond": "C-C", "radicals_formed": "CCc1cnnnc1N([C]=O)C(F)(F)F + phenyl radical, [c]1ccccc1", "bond_dissociation_enthalpy_kcal_per_mol": 99.9}
{"bond": "C-H", "radicals_formed": "[CH2]Cc1cnnnc1N(C(=O)c1ccccc1)C(F)(F)F + hydrogen atom, [H]", "bond_dissociation_enthalpy_kcal_per_mol": 102.3}
{"bond": "C-C", "radicals_formed": "ethyl radical, [CH2]C + O=C(c1ccccc1)N(c1[c]cnnn1)C(F)(F)F", "bond_dissociation_enthalpy_kcal_per_mol": 104.1}
{"bond": "C-H", "radicals_formed": "CCc1[c]nnnc1N(C(=O)c1ccccc1)C(F)(F)F + hydrogen atom, [H]", "bond_dissociation_enthalpy_kcal_per_mol": 107.3}
{"bond": "C-H", "radicals_formed": "CCc1cnnnc1N(C(=O)c1[c]cccc1)C(F)(F)F + hydrogen atom, [H]", "bond_dissociation_enthalpy_kcal_per_mol": 111.8}
{"bond": "C-H", "radicals_formed": "CCc1cnnnc1N(C(=O)c1cc[c]cc1)C(F)(F)F + hydrogen atom, [H]", "bond_dissociation_enthalpy_kcal_per_mol": 113.1}
{"bond": "C-H", "radicals_formed": "CCc1cnnnc1N(C(=O)c1c[c]ccc1)C(F)(F)F + hydrogen atom, [H]", "bond_dissociation_enthalpy_kcal_per_mol": 113.4}
{"bond": "C-F", "radicals_formed": "CCc1cnnnc1N([C](F)F)C(=O)c1ccccc1 + fluorine atom, [F]", "bond_dissociation_enthalpy_kcal_per_mol": 122.5}

### CCc1cnns1

{"bond": "C-C", "radicals_formed": "methyl radical, [CH3] + [CH2]c1cnns1", "bond_dissociation_enthalpy_kcal_per_mol": 77.5}
{"bond": "C-H", "radicals_formed": "C[CH]c1cnns1 + hydrogen atom, [H]", "bond_dissociation_enthalpy_kcal_per_mol": 85.9}
{"bond": "C-H", "radicals_formed": "[CH2]Cc1cnns1 + hydrogen atom, [H]", "bond_dissociation_enthalpy_kcal_per_mol": 102.0}
{"bond": "C-C", "radicals_formed": "ethyl radical, [CH2]C + [c]1cnns1", "bond_dissociation_enthalpy_kcal_per_mol": 108.9}
{"bond": "C-H", "radicals_formed": "CCc1[c]nns1 + hydrogen atom, [H]", "bond_dissociation_enthalpy_kcal_per_mol": 116.4}

### CCc1cnon1

{"bond": "C-C", "radicals_formed": "methyl radical, [CH3] + [CH2]c1cnon1", "bond_dissociation_enthalpy_kcal_per_mol": 81.0}
{"bond": "C-H", "radicals_formed": "[CH2]Cc1cnon1 + hydrogen atom, [H]", "bond_dissociation_enthalpy_kcal_per_mol": 101.9}
{"bond": "C-C", "radicals_formed": "ethyl radical, [CH2]C + [c]1cnon1", "bond_dissociation_enthalpy_kcal_per_mol": 111.5}
{"bond": "C-H", "radicals_formed": "CCc1[c]non1 + hydrogen atom, [H]", "bond_dissociation_enthalpy_kcal_per_mol": 118.9}

### CCc1coc(C=Cn2cncn2)c1NC(=O)c1cnccn1

{"bond": "C-C", "radicals_formed": "methyl radical, [CH3] + [CH2]c1coc(C=Cn2cncn2)c1NC(=O)c1cnccn1", "bond_dissociation_enthalpy_kcal_per_mol": 79.2}
{"bond": "C-N", "radicals_formed": "CCc1coc(C=Cn2cncn2)c1[NH] + O=[C]c1cnccn1", "bond_dissociation_enthalpy_kcal_per_mol": 82.5}
{"bond": "C-H", "radicals_formed": "C[CH]c1coc(C=Cn2cncn2)c1NC(=O)c1cnccn1 + hydrogen atom, [H]", "bond_dissociation_enthalpy_kcal_per_mol": 89.3}
{"bond": "N-H", "radicals_formed": "CCc1coc(C=Cn2cncn2)c1[N]C(=O)c1cnccn1 + hydrogen atom, [H]", "bond_dissociation_enthalpy_kcal_per_mol": 92.4}
{"bond": "C-C", "radicals_formed": "CCc1coc(C=Cn2cncn2)c1N[C]=O + [c]1cnccn1", "bond_dissociation_enthalpy_kcal_per_mol": 100.6}
{"bond": "C-H", "radicals_formed": "[CH2]Cc1coc(C=Cn2cncn2)c1NC(=O)c1cnccn1 + hydrogen atom, [H]", "bond_dissociation_enthalpy_kcal_per_mol": 101.4}
{"bond": "C-H", "radicals_formed": "CCc1coc([C]=Cn2cncn2)c1NC(=O)c1cnccn1 + hydrogen atom, [H]", "bond_dissociation_enthalpy_kcal_per_mol": 103.5}
{"bond": "C-H", "radicals_formed": "CCc1coc(C=Cn2cncn2)c1NC(=O)c1cn[c]cn1 + hydrogen atom, [H]", "bond_dissociation_enthalpy_kcal_per_mol": 108.0}
{"bond": "C-H", "radicals_formed": "CCc1coc(C=Cn2cncn2)c1NC(=O)c1cnc[c]n1 + hydrogen atom, [H]", "bond_dissociation_enthalpy_kcal_per_mol": 108.5}
{"bond": "C-H", "radicals_formed": "CCc1coc(C=Cn2cncn2)c1NC(=O)c1[c]nccn1 + hydrogen atom, [H]", "bond_dissociation_enthalpy_kcal_per_mol": 109.7}
{"bond": "C-C", "radicals_formed": "ethyl radical, [CH2]C + O=C(Nc1[c]coc1C=Cn1cncn1)c1cnccn1", "bond_dissociation_enthalpy_kcal_per_mol": 110.1}
{"bond": "C-N", "radicals_formed": "[CH]=Cc1occ(CC)c1NC(=O)c1cnccn1 + C1=NC=N[N]1", "bond_dissociation_enthalpy_kcal_per_mol": 111.6}
{"bond": "C-H", "radicals_formed": "CCc1coc(C=[C]n2cncn2)c1NC(=O)c1cnccn1 + hydrogen atom, [H]", "bond_dissociation_enthalpy_kcal_per_mol": 111.9}
{"bond": "C-H", "radicals_formed": "CCc1coc(C=Cn2cn[c]n2)c1NC(=O)c1cnccn1 + hydrogen atom, [H]", "bond_dissociation_enthalpy_kcal_per_mol": 118.6}
{"bond": "C-H", "radicals_formed": "CCc1coc(C=Cn2[c]ncn2)c1NC(=O)c1cnccn1 + hydrogen atom, [H]", "bond_dissociation_enthalpy_kcal_per_mol": 118.6}
{"bond": "C-H", "radicals_formed": "CCc1[c]oc(C=Cn2cncn2)c1NC(=O)c1cnccn1 + hydrogen atom, [H]", "bond_dissociation_enthalpy_kcal_per_mol": 119.7}
{"bond": "C-N", "radicals_formed": "CCc1[c]c(C=Cn2cncn2)oc1 + [NH]C(=O)c1cnccn1", "bond_dissociation_enthalpy_kcal_per_mol": 120.4}
{"bond": "C-C", "radicals_formed": "CCc1co[c]c1NC(=O)c1cnccn1 + [CH]=Cn1cncn1", "bond_dissociation_enthalpy_kcal_per_mol": 129.9}

### CCc1conc1C(C)(C)C

{"bond": "C-C", "radicals_formed": "CCc1conc1[C](C)C + methyl radical, [CH3]", "bond_dissociation_enthalpy_kcal_per_mol": 78.7}
{"bond": "C-C", "radicals_formed": "methyl radical, [CH3] + [CH2]c1conc1C(C)(C)C", "bond_dissociation_enthalpy_kcal_per_mol": 79.0}
{"bond": "C-H", "radicals_formed": "C[CH]c1conc1C(C)(C)C + hydrogen atom, [H]", "bond_dissociation_enthalpy_kcal_per_mol": 88.5}
{"bond": "C-H", "radicals_formed": "[CH2]Cc1conc1C(C)(C)C + hydrogen atom, [H]", "bond_dissociation_enthalpy_kcal_per_mol": 102.0}
{"bond": "C-H", "radicals_formed": "[CH2]C(C)(C)c1nocc1CC + hydrogen atom, [H]", "bond_dissociation_enthalpy_kcal_per_mol": 102.3}
{"bond": "C-C", "radicals_formed": "CCc1[c]noc1 + tert-butyl radical, C[C](C)C", "bond_dissociation_enthalpy_kcal_per_mol": 104.7}
{"bond": "C-C", "radicals_formed": "ethyl radical, [CH2]C + CC(C)(C)c1[c]con1", "bond_dissociation_enthalpy_kcal_per_mol": 109.6}
{"bond": "C-H", "radicals_formed": "CCc1[c]onc1C(C)(C)C + hydrogen atom, [H]", "bond_dissociation_enthalpy_kcal_per_mol": 117.6}

### CCc1conn1

{"bond": "C-C", "radicals_formed": "methyl radical, [CH3] + [CH2]c1conn1", "bond_dissociation_enthalpy_kcal_per_mol": 80.1}
{"bond": "C-H", "radicals_formed": "C[CH]c1conn1 + hydrogen atom, [H]", "bond_dissociation_enthalpy_kcal_per_mol": 89.7}
{"bond": "C-H", "radicals_formed": "[CH2]Cc1conn1 + hydrogen atom, [H]", "bond_dissociation_enthalpy_kcal_per_mol": 102.4}
{"bond": "C-C", "radicals_formed": "ethyl radical, [CH2]C + [c]1conn1", "bond_dissociation_enthalpy_kcal_per_mol": 113.3}